# Conformers, calculated (gas phase, atoms numbered as in the SMILES, hydrogens last, machine-learned potential, ±0.4 kJ/mol)

## CC#CC=C=CCC(F)F

conformer: shape | relative energy (kJ/mol)
- 1: C5-C6-C7-C8 115°; C6-C7-C8-F9 62° | 0.00
- 2: C5-C6-C7-C8 -115°; C6-C7-C8-F9 -179° | 0.45
- 3: C5-C6-C7-C8 -114°; C6-C7-C8-F9 -178° | 0.46
- 4: C5-C6-C7-C8 -122°; C6-C7-C8-F9 60° | 3.29

18
CC#CC=C=CCC(F)F conformer 1, 0.00 kJ/mol
C 3.37 -0.91 2.37
C 2.11 -0.24 2.07
C 1.06 0.31 1.81
C -0.17 0.98 1.54
C -1.01 0.60 0.60
C -1.86 0.24 -0.33
C -1.79 0.74 -1.74
C -1.50 -0.39 -2.70
F -2.50 -1.31 -2.66
F -1.46 0.09 -3.98
H 3.90 -1.17 1.46
H 3.18 -1.83 2.93
H 4.01 -0.27 2.97
H -0.41 1.85 2.14
H -2.64 -0.47 -0.08
H -2.74 1.18 -2.05
H -1.01 1.49 -1.85
H -0.56 -0.90 -2.51

18
CC#CC=C=CCC(F)F conformer 2, 0.45 kJ/mol
C 2.74 2.39 2.69
C 2.28 1.57 1.58
C 1.88 0.90 0.65
C 1.45 0.10 -0.45
C 0.19 -0.00 -0.82
C -1.06 -0.11 -1.18
C -1.99 -1.15 -0.64
C -2.43 -2.11 -1.72
F -3.30 -3.02 -1.20
F -3.11 -1.44 -2.69
H 2.81 3.44 2.40
H 3.73 2.06 3.02
H 2.06 2.31 3.53
H 2.21 -0.45 -0.99
H -1.45 0.58 -1.92
H -2.89 -0.69 -0.23
H -1.51 -1.73 0.15
H -1.61 -2.65 -2.19

18
CC#CC=C=CCC(F)F conformer 3, 0.46 kJ/mol
C -0.60 -2.83 3.50
C -0.68 -2.24 2.16
C -0.74 -1.76 1.06
C -0.86 -1.21 -0.26
C -0.00 -0.34 -0.76
C 0.84 0.53 -1.26
C 0.66 2.01 -1.12
C 0.42 2.66 -2.46
F 0.30 4.01 -2.30
F 1.48 2.45 -3.29
H -1.02 -3.83 3.50
H 0.44 -2.89 3.82
H -1.15 -2.22 4.21
H -1.69 -1.53 -0.86
H 1.70 0.17 -1.81
H 1.56 2.47 -0.70
H -0.18 2.24 -0.47
H -0.48 2.30 -2.96

18
CC#CC=C=CCC(F)F conformer 4, 3.29 kJ/mol
C 2.75 -1.95 3.03
C 2.26 -1.35 1.79
C 1.86 -0.84 0.78
C 1.41 -0.25 -0.45
C 0.35 0.51 -0.55
C -0.72 1.26 -0.66
C -2.08 0.70 -0.95
C -2.68 1.28 -2.20
F -1.90 1.00 -3.28
F -2.76 2.63 -2.11
H 3.31 -2.86 2.82
H 3.41 -1.26 3.56
H 1.92 -2.20 3.69
H 2.00 -0.45 -1.34
H -0.63 2.33 -0.53
H -2.77 0.93 -0.13
H -2.04 -0.38 -1.06
H -3.68 0.90 -2.41

## NCc1cc(S(N)(=O)=O)c(COc2nnsn2)cc1C(F)(F)F

- 1: H24-N1-C2-C3 56°; N1-C2-C3-C4 -86°; C4-C5-S6-N7 -102°; C5-S6-N7-H29 131°; C5-C10-C11-O12 -59° | 0.00
- 2: H24-N1-C2-C3 -173°; N1-C2-C3-C4 78°; C4-C5-S6-N7 -102°; C5-S6-N7-H29 128°; C5-C10-C11-O12 -59° | 2.02
- 3: H24-N1-C2-C3 -172°; N1-C2-C3-C4 -116°; C4-C5-S6-N7 -96°; C5-S6-N7-H29 -100°; C5-C10-C11-O12 -56°; hydrogen bond N7-H···N14 2.23 Å | 2.42
- 4: H24-N1-C2-C3 -171°; N1-C2-C3-C4 -117°; C4-C5-S6-N7 -96°; C5-S6-N7-H29 128°; C5-C10-C11-O12 -58°; hydrogen bond N7-H···N17 2.28 Å | 8.36
- 5: H24-N1-C2-C3 -173°; N1-C2-C3-C4 74°; C4-C5-S6-N7 -113°; C5-S6-N7-H29 -135°; C5-C10-C11-O12 -174° | 12.00